Calculated enthalpies of homolysis (isolated molecules, 298.15 K, ±0.6 kcal/mol):

C[Si](C)(C)COC(=O)C1CCNCN(C#N)C1

{"bond": "C-Si", "radicals_formed": "[CH3] + C[Si](C)COC(=O)C1CCNCN(C#N)C1", "enthalpy_of_homolysis_kcal_per_mol": 92.6}
{"bond": "C-Si", "radicals_formed": "C[Si](C)C + [CH2]OC(=O)C1CCNCN(C#N)C1", "enthalpy_of_homolysis_kcal_per_mol": 87.2}
{"bond": "C-O", "radicals_formed": "[CH2][Si](C)(C)C + N#CN1CNCCC(C([O])=O)C1", "enthalpy_of_homolysis_kcal_per_mol": 85.4}
{"bond": "C-O", "radicals_formed": "C[Si](C)(C)C[O] + N#CN1CNCCC([C]=O)C1", "enthalpy_of_homolysis_kcal_per_mol": 91.7}
{"bond": "C-C", "radicals_formed": "C[Si](C)(C)CO[C]=O + N#CN1C[CH]CCNC1", "enthalpy_of_homolysis_kcal_per_mol": 90.3}
{"bond": "C-N", "radicals_formed": "C[Si](C)(C)COC(=O)C1CCNC[N]C1 + [C]#N", "enthalpy_of_homolysis_kcal_per_mol": 111.8}
{"bond": "C-H", "radicals_formed": "[CH2][Si](C)(C)COC(=O)C1CCNCN(C#N)C1 + [H]", "enthalpy_of_homolysis_kcal_per_mol": 101.2}
{"bond": "C-H", "radicals_formed": "C[Si](C)(C)[CH]OC(=O)C1CCNCN(C#N)C1 + [H]", "enthalpy_of_homolysis_kcal_per_mol": 93.4}
{"bond": "C-H", "radicals_formed": "C[Si](C)(C)COC(=O)[C]1CCNCN(C#N)C1 + [H]", "enthalpy_of_homolysis_kcal_per_mol": 90.2}
{"bond": "C-H", "radicals_formed": "C[Si](C)(C)COC(=O)C1[CH]CNCN(C#N)C1 + [H]", "enthalpy_of_homolysis_kcal_per_mol": 99.2}
{"bond": "C-H", "radicals_formed": "C[Si](C)(C)COC(=O)C1C[CH]NCN(C#N)C1 + [H]", "enthalpy_of_homolysis_kcal_per_mol": 91.5}
{"bond": "N-H", "radicals_formed": "C[Si](C)(C)COC(=O)C1CC[N]CN(C#N)C1 + [H]", "enthalpy_of_homolysis_kcal_per_mol": 96.0}
{"bond": "C-H", "radicals_formed": "C[Si](C)(C)COC(=O)C1CCN[CH]N(C#N)C1 + [H]", "enthalpy_of_homolysis_kcal_per_mol": 91.9}
{"bond": "C-H", "radicals_formed": "C[Si](C)(C)COC(=O)C1[CH]N(C#N)CNCC1 + [H]", "enthalpy_of_homolysis_kcal_per_mol": 94.2}

C[Si](C)(C)COc1cnn[nH]1

{"bond": "C-Si", "radicals_formed": "[CH3] + C[Si](C)COc1cnn[nH]1", "enthalpy_of_homolysis_kcal_per_mol": 93.4}
{"bond": "C-Si", "radicals_formed": "C[Si](C)C + [CH2]Oc1cnn[nH]1", "enthalpy_of_homolysis_kcal_per_mol": 87.7}
{"bond": "C-O", "radicals_formed": "[CH2][Si](C)(C)C + [O]c1cnn[nH]1", "enthalpy_of_homolysis_kcal_per_mol": 53.5}
{"bond": "C-O", "radicals_formed": "C[Si](C)(C)C[O] + [c]1cnn[nH]1", "enthalpy_of_homolysis_kcal_per_mol": 98.6}
{"bond": "C-H", "radicals_formed": "[CH2][Si](C)(C)COc1cnn[nH]1 + [H]", "enthalpy_of_homolysis_kcal_per_mol": 101.2}
{"bond": "C-H", "radicals_formed": "C[Si](C)(C)[CH]Oc1cnn[nH]1 + [H]", "enthalpy_of_homolysis_kcal_per_mol": 94.0}
{"bond": "C-H", "radicals_formed": "C[Si](C)(C)COc1[c]nn[nH]1 + [H]", "enthalpy_of_homolysis_kcal_per_mol": 120.0}
{"bond": "N-H", "radicals_formed": "C[Si](C)(C)COC1=CN=N[N]1 + [H]", "enthalpy_of_homolysis_kcal_per_mol": 92.3}